## Bond lengths and angles of CC(=O)N(B(O)O)c1nnon1 (calculated, gas phase, atoms numbered as in the SMILES, hydrogens last)

| bond | length (Å) |
| --- | --- |
| C1-C2 | 1.503 |
| C2=O3 | 1.213 |
| C2-N4 | 1.408 |
| N4-B5 | 1.507 |
| B5-O6 | 1.350 |
| B5-O7 | 1.338 |
| N4-C8 | 1.382 |
| C8:N9 | 1.385 |
| N9:N10 | 1.253 |
| N10:O11 | 1.388 |
| O11:N12 | 1.355 |
| N12:C8 | 1.302 |
| C1-H13 | 1.088 |
| C1-H14 | 1.084 |
| C1-H15 | 1.087 |
| O6-H16 | 0.959 |
| O7-H17 | 0.969 |

| angle | value (degrees) |
| --- | --- |
| C1-C2-O3 | 121.0 |
| C1-C2-N4 | 118.5 |
| O3-C2-N4 | 120.5 |
| C2-N4-B5 | 121.7 |
| C2-N4-C8 | 118.8 |
| B5-N4-C8 | 119.5 |
| N4-B5-O6 | 120.5 |
| N4-B5-O7 | 120.0 |
| O6-B5-O7 | 119.5 |
| N4-C8-N9 | 123.9 |
| N4-C8-N12 | 124.9 |
| N9-C8-N12 | 111.1 |
| C8-N9-N10 | 107.3 |
| N9-N10-O11 | 108.4 |